# Calculated geometry (gas phase, Å, at the energy minimum)

24
C9H11ClN2O
H 1.217 -2.647 3.306
H -0.300 3.222 0.713
H -1.757 -0.430 -1.077
H 0.829 -0.443 -2.430
O -1.800 2.034 -1.404
Cl -1.607 -2.446 3.542
C -0.250 -1.239 -0.017
H 1.802 -1.197 -0.686
C -0.157 3.422 -0.348
C -1.088 -1.559 1.058
H 2.714 -2.075 1.405
C 1.129 -1.426 0.127
H 0.892 3.647 -0.525
C -0.627 2.221 -1.127
C -0.065 0.066 -2.083
N 0.338 1.334 -1.499
H -2.157 -1.419 0.976
C 1.646 -1.931 1.314
C -0.545 -2.061 2.228
N -0.823 -0.790 -1.205
C 0.822 -2.256 2.382
H -0.695 0.278 -2.941
H 1.252 1.422 -1.093
H -0.770 4.276 -0.618
SMILES: CC(=O)NCNc1cccc(Cl)c1